Conformers, computed (isolated molecules, atoms numbered as in the SMILES, hydrogens last, from a machine-learned potential, ±0.4 kJ/mol)

NC(=O)N(C(=O)O)c1nsnc1B(O)O:

conformer: shape | relative energy (kJ/mol)
1: H16-N1-C2-O3 4°; N1-C2-N4-C5 9°; C2-N4-C5-O6 -9°; N4-C5-O7-H18 179°; C2-N4-C8-N9 105°; hydrogen bond N1-H···O6 1.89 Å | 0.00
2: H16-N1-C2-O3 176°; N1-C2-N4-C5 9°; C2-N4-C5-O6 -6°; N4-C5-O7-H18 -180°; C2-N4-C8-N9 108°; hydrogen bond N1-H···O6 1.88 Å; hydrogen bond O14-H···O3 1.85 Å | 3.33
3: H16-N1-C2-O3 -177°; N1-C2-N4-C5 -9°; C2-N4-C5-O6 9°; N4-C5-O7-H18 -179°; C2-N4-C8-N9 -109°; hydrogen bond N1-H···O6 1.88 Å | 25.15

C#C[C@@H](O)/C=C\C(=O)C=C:

1: C2-C3-O4-H13 -167°; C2-C3-C5-C6 161°; C5-C6-C7-O8 26°; C6-C7-C9-C10 11°; hydrogen bond O4-H···O8 2.02 Å | 0.00
2: C2-C3-O4-H13 -166°; C2-C3-C5-C6 165°; C5-C6-C7-O8 19°; C6-C7-C9-C10 -178°; hydrogen bond O4-H···O8 1.98 Å | 0.12
3: C2-C3-O4-H13 62°; C2-C3-C5-C6 -71°; C5-C6-C7-O8 -15°; C6-C7-C9-C10 -179°; hydrogen bond O4-H···O8 1.82 Å | 2.45
4: C2-C3-O4-H13 63°; C2-C3-C5-C6 -61°; C5-C6-C7-O8 -29°; C6-C7-C9-C10 -12°; hydrogen bond O4-H···O8 1.87 Å | 2.75

CCC(=O)/N=C/CCl:

1: C1-C2-C3-O4 -6°; C2-C3-N5-C6 -130°; N5-C6-C7-Cl8 -125° | 0.00
2: C1-C2-C3-O4 127°; C2-C3-N5-C6 128°; N5-C6-C7-Cl8 122° | 3.36
3: C1-C2-C3-O4 95°; C2-C3-N5-C6 -135°; N5-C6-C7-Cl8 -126° | 4.22

CCC(=O)/N=C\CCl:

1: C1-C2-C3-O4 1°; C2-C3-N5-C6 113°; N5-C6-C7-Cl8 -126° | 0.00
2: C1-C2-C3-O4 -3°; C2-C3-N5-C6 -120°; N5-C6-C7-Cl8 135° | 0.03
3: C1-C2-C3-O4 122°; C2-C3-N5-C6 115°; N5-C6-C7-Cl8 -125° | 1.95
4: C1-C2-C3-O4 -95°; C2-C3-N5-C6 124°; N5-C6-C7-Cl8 -133° | 4.26